Geometry of CC(=O)N(C(=O)[C@H]1C[C@H](F)C[C@@H](S(N)(=O)=O)C1)c1cn[nH]c1, C12H17FN4O4S (calculated, isolated molecules, Å, at the energy minimum)

Rotational constants (GHz): 0.367, 0.174, 0.165

39
CC(=O)N(C(=O)[C@H]1C[C@H](F)C[C@@H](S(N)(=O)=O)C1)c1cn[nH]c1 C12H17FN4O4S
C -2.524 -2.598 2.481
C -2.353 -2.596 0.991
O -2.662 -3.542 0.308
N -1.778 -1.459 0.351
C -1.442 -0.264 1.005
O -1.747 -0.041 2.156
C -0.596 0.714 0.211
C -0.718 2.122 0.781
C 0.203 3.079 0.055
F -0.232 3.186 -1.271
C 1.649 2.621 0.035
C 1.742 1.201 -0.509
S 3.422 0.625 -0.576
N 3.896 0.638 1.002
O 3.387 -0.740 -1.004
O 4.196 1.606 -1.267
C 0.863 0.240 0.278
C -1.622 -1.570 -1.057
C -2.500 -1.093 -2.048
N -2.058 -1.385 -3.264
N -0.914 -2.056 -3.050
C -0.608 -2.199 -1.745
H -2.828 -3.603 2.755
H -3.280 -1.876 2.778
H -1.607 -2.316 2.989
H -0.908 0.719 -0.832
H -1.744 2.481 0.699
H -0.462 2.113 1.841
H 0.132 4.079 0.484
H 2.241 3.304 -0.570
H 2.032 2.644 1.058
H 1.450 1.191 -1.563
H 4.107 -0.294 1.326
H 4.665 1.278 1.141
H 0.961 -0.766 -0.124
H 1.184 0.225 1.323
H -3.422 -0.551 -1.919
H -0.392 -2.390 -3.838
H 0.267 -2.729 -1.413